Computed positions (bohr) and forces (hartree/bohr, ±0.00018), distorted molecules. Atoms in the order of the SMILES, hydrogens last

C#C[C@@H]1N[C@@H]1[S@@](C)=O

Energy above the relaxed shape: 0.0977 hartree

Positions:
C1 4.436 -0.817 1.629
C2 2.963 -0.793 -0.109
C3 1.322 -0.874 -2.278
N4 0.700 1.459 -3.687
C5 -1.283 0.188 -2.277
S6 -3.163 1.453 0.110
C7 -2.704 -0.593 2.565
O8 -0.495 3.706 1.139
H9 5.708 -0.780 3.179
H10 1.636 -2.482 -3.500
H11 1.279 2.946 -2.598
H12 -2.743 -0.723 -3.385
H13 -3.503 0.164 4.299
H14 -0.818 -1.334 2.886
H15 -3.957 -2.031 1.788

Forces:
C1 -0.0006 -0.0006 -0.0012
C2 0.0004 0.0011 0.0019
C3 -0.0005 0.0031 0.0042
N4 -0.0043 0.0013 0.0055
C5 -0.0176 -0.0251 -0.0260
S6 0.1064 0.1135 0.0356
C7 -0.0181 -0.0343 0.0102
O8 -0.0710 -0.0418 -0.0255
H9 0.0000 0.0001 0.0000
H10 -0.0015 -0.0006 0.0004
H11 -0.0030 0.0013 0.0043
H12 0.0108 -0.0084 -0.0164
H13 -0.0015 0.0028 -0.0035
H14 0.0017 0.0081 -0.0074
H15 -0.0012 -0.0204 0.0179

N#Cc1ccc(N2C=CC=CC2)cc1

Energy above the relaxed shape: 0.4291 hartree

Positions:
N1 -1.916 9.202 6.785
C2 -1.342 7.447 4.990
C3 -0.847 5.206 3.568
C4 1.589 4.589 2.681
C5 1.863 2.204 1.391
C6 -0.508 0.915 0.669
N7 0.325 -1.155 -1.148
C8 -1.828 -1.954 -2.922
C9 -1.475 -4.133 -4.121
C10 0.369 -5.871 -3.129
C11 2.098 -5.544 -1.826
C12 2.795 -2.589 -1.053
C13 -2.584 1.775 1.317
C14 -3.106 3.831 2.299
H15 3.264 5.425 3.701
H16 3.481 1.635 0.963
H17 -3.157 -0.437 -3.135
H18 -2.919 -4.771 -5.799
H19 0.647 -7.980 -3.950
H20 4.295 -6.478 -1.634
H21 3.358 -2.189 0.656
H22 3.788 -1.458 -2.364
H23 -4.383 0.204 0.137
H24 -4.725 3.938 2.609

Forces:
N1 0.0500 -0.1486 -0.1579
C2 -0.0487 0.1377 0.1591
C3 -0.0530 0.0035 -0.0533
C4 0.0100 -0.0484 0.0321
C5 -0.1845 0.0888 0.0530
C6 0.2992 -0.0900 -0.0772
N7 -0.1175 0.0132 0.0027
C8 0.0792 0.0225 0.0449
C9 -0.0660 -0.0225 -0.0463
C10 -0.1995 -0.1388 -0.2105
C11 0.3506 0.1241 0.1992
C12 -0.1079 -0.0222 -0.0778
C13 -0.1723 -0.1567 -0.1090
C14 0.2558 0.1264 0.0782
H15 -0.0199 -0.0029 -0.0219
H16 0.1349 -0.0509 -0.0409
H17 -0.0049 -0.0040 -0.0095
H18 0.0412 0.0159 0.0483
H19 -0.0292 0.0462 0.0085
H20 -0.0778 0.0036 -0.0020
H21 0.0418 0.0019 0.0950
H22 0.0315 -0.0084 -0.0232
H23 0.0426 0.0539 0.0469
H24 -0.2559 0.0555 0.0617

NC[C@@](N)(O)CC(N)=O

Energy above the relaxed shape: 0.2249 hartree

Positions:
N1 3.577 -0.361 -2.172
C2 0.711 -0.375 -2.668
C3 -0.462 -1.878 0.275
N4 -3.294 -1.653 -0.224
O5 0.618 -4.187 -0.023
C6 0.429 -0.231 2.371
C7 -0.102 2.816 2.193
N8 -2.458 3.318 1.894
O9 1.750 3.972 2.023
H10 4.325 1.177 -1.113
H11 4.303 -0.282 -3.692
H12 0.137 1.614 -2.505
H13 0.024 -1.464 -4.070
H14 -3.739 -2.550 0.909
H15 -3.666 -2.570 -2.125
H16 2.259 -3.869 -0.299
H17 -0.823 -0.977 3.892
H18 2.095 -0.611 2.805
H19 -2.668 5.333 1.688
H20 -3.862 2.396 1.116

Forces:
N1 -0.0753 -0.0029 0.1207
C2 0.0437 0.0543 0.1462
C3 -0.0018 0.0871 -0.1389
N4 0.1548 0.1710 -0.3058
O5 -0.0895 -0.0414 0.0380
C6 -0.1905 0.0296 0.0005
C7 0.0080 -0.1736 -0.0217
N8 -0.0485 0.1330 0.0075
O9 0.0690 0.0884 0.0058
H10 -0.0303 -0.0252 -0.0178
H11 0.0730 0.0033 -0.1334
H12 -0.0115 -0.0104 -0.0140
H13 -0.0111 -0.0339 -0.0514
H14 -0.1435 -0.2273 0.2732
H15 0.0113 0.0263 0.0679
H16 0.0862 0.0147 -0.0172
H17 0.0110 0.0079 0.0073
H18 0.1523 -0.0248 0.0360
H19 -0.0015 -0.0425 0.0031
H20 -0.0060 -0.0335 -0.0061

C#CCC(=O)C(=O)CCl

Energy above the relaxed shape: 0.0189 hartree

Positions:
C1 0.891 -4.300 -5.223
C2 1.295 -3.098 -3.291
C3 1.803 -1.815 -0.866
C4 -0.394 0.058 -0.176
O5 -2.193 0.386 -1.579
C6 0.113 1.530 2.216
O7 1.863 1.170 3.417
C8 -2.123 3.243 2.851
Cl9 -1.502 4.980 5.744
H10 0.581 -5.223 -7.076
H11 2.123 -2.996 0.743
H12 3.577 -0.683 -1.131
H13 -3.839 2.121 2.988
H14 -2.396 4.477 1.327

Forces:
C1 0.0024 0.0076 -0.0004
C2 -0.0045 -0.0217 -0.0099
C3 -0.0058 0.0293 -0.0237
C4 0.0160 -0.0211 -0.0485
O5 0.0132 0.0022 0.0252
C6 -0.1185 0.0208 -0.0471
O7 0.1000 -0.0160 0.0638
C8 0.0165 -0.0063 0.0312
Cl9 -0.0076 -0.0105 -0.0192
H10 0.0039 0.0128 0.0280
H11 0.0025 -0.0138 0.0054
H12 -0.0155 -0.0061 0.0070
H13 0.0011 -0.0007 0.0064
H14 -0.0038 0.0236 -0.0183